# Bond strengths, calculated (isolated molecules, 298.15 K, machine-learned potential, ±0.03 eV)

## C=Cc1cc(C=O)cc(OC(C)=O)c1

| bond | radicals formed | bond dissociation enthalpy (eV) |
| --- | --- | --- |
| C-C | [CH]=C + CC(=O)Oc1c[c]cc(C=O)c1 | 5.052 |
| C-C | C=Cc1c[c]cc(OC(C)=O)c1 + [CH]=O | 4.302 |
| C-O | C=Cc1c[c]cc(C=O)c1 + CC([O])=O | 4.339 |
| C-O | C=Cc1cc([O])cc(C=O)c1 + C[C]=O | 3.345 |
| C-C | C=Cc1cc(C=O)cc(O[C]=O)c1 + [CH3] | 4.070 |
| C-H | [CH]=Cc1cc(C=O)cc(OC(C)=O)c1 + [H] | 4.816 |
| C-H | C=[C]c1cc(C=O)cc(OC(C)=O)c1 + [H] | 4.494 |
| C-H | C=Cc1[c]c(C=O)cc(OC(C)=O)c1 + [H] | 4.928 |
| C-H | C=Cc1cc([C]=O)cc(OC(C)=O)c1 + [H] | 3.954 |
| C-H | C=Cc1cc(C=O)[c]c(OC(C)=O)c1 + [H] | 4.965 |
| C-H | [CH2]C(=O)Oc1cc(C=C)cc(C=O)c1 + [H] | 4.271 |
| C-H | C=Cc1[c]c(OC(C)=O)cc(C=O)c1 + [H] | 4.887 |

## C=Cc1cc(CO)cc(C(=O)OC)c1

| bond | radicals formed | bond dissociation enthalpy (eV) |
| --- | --- | --- |
| C-C | [CH]=C + COC(=O)c1c[c]cc(CO)c1 | 5.033 |
| C-C | C=Cc1c[c]cc(C(=O)OC)c1 + [CH2]O | 4.312 |
| C-O | [CH2]c1cc(C=C)cc(C(=O)OC)c1 + [OH] | 3.534 |
| C-C | C=Cc1c[c]cc(CO)c1 + CO[C]=O | 4.675 |
| C-O | C=Cc1cc([C]=O)cc(CO)c1 + C[O] | 4.363 |
| C-O | C=Cc1cc(CO)cc(C([O])=O)c1 + [CH3] | 3.802 |
| C-H | [CH]=Cc1cc(CO)cc(C(=O)OC)c1 + [H] | 4.820 |
| C-H | C=[C]c1cc(CO)cc(C(=O)OC)c1 + [H] | 4.499 |
| C-H | C=Cc1[c]c(CO)cc(C(=O)OC)c1 + [H] | 4.904 |
| C-H | C=Cc1cc([CH]O)cc(C(=O)OC)c1 + [H] | 3.599 |
| O-H | C=Cc1cc(C[O])cc(C(=O)OC)c1 + [H] | 4.548 |
| C-H | C=Cc1cc(CO)[c]c(C(=O)OC)c1 + [H] | 4.964 |
| C-H | [CH2]OC(=O)c1cc(C=C)cc(CO)c1 + [H] | 4.301 |
| C-H | C=Cc1[c]c(C(=O)OC)cc(CO)c1 + [H] | 4.914 |